Calculated enthalpies of homolysis (isolated molecules, 298.15 K, some bonds left out, ±0.4 kcal/mol):

**Cc1ncnc(Cl)n1**

bond,radicals formed,enthalpy of homolysis (kcal/mol)
C-Cl,Cc1n[c]ncn1 + chlorine atom ([Cl]),92.7
C-H,[CH2]c1ncnc(Cl)n1 + hydrogen atom ([H]),93.7
C-C,methyl radical ([CH3]) + Clc1n[c]ncn1,104.3
C-H,Cc1n[c]nc(Cl)n1 + hydrogen atom ([H]),108.6

**O=CCC=CO**

bond,radicals formed,enthalpy of homolysis (kcal/mol)
C-C,formyl radical ([CH]=O) + [CH2]C=CO,69.2
C-H,O=C[CH]C=CO + hydrogen atom ([H]),71.0
O-H,[O]C=CCC=O + hydrogen atom ([H]),84.4
C-H,O=[C]CC=CO + hydrogen atom ([H]),90.5
C-C,[CH2]C=O + [CH]=CO,96.9
C-H,O=CCC=[C]O + hydrogen atom ([H]),110.3
C-H,O=CC[C]=CO + hydrogen atom ([H]),110.6
C-O,[CH]=CCC=O + hydroxyl radical ([OH]),111.7

**O=C(CO)CCCl**

bond,radicals formed,enthalpy of homolysis (kcal/mol)
C-H,O=C([CH]O)CCCl + hydrogen atom ([H]),80.4
C-C,[CH2]C(=O)CO + [CH2]Cl,82.3
C-C,O=[C]CCCl + [CH2]O,82.8
C-Cl,[CH2]CC(=O)CO + chlorine atom ([Cl]),84.1
C-C,O=[C]CO + [CH2]CCl,85.7
C-O,[CH2]C(=O)CCCl + hydroxyl radical ([OH]),89.7
C-H,O=C([CH]CCl)CO + hydrogen atom ([H]),93.1
C-H,O=C(CO)C[CH]Cl + hydrogen atom ([H]),98.2
O-H,[O]CC(=O)CCCl + hydrogen atom ([H]),108.0

**CSC(=O)CBr**

bond,radicals formed,enthalpy of homolysis (kcal/mol)
C-Br,[CH2]C(=O)SC + bromine atom ([Br]),61.8
C-S,C[S] + O=[C]CBr,73.1
C-S,methyl radical ([CH3]) + O=C([S])CBr,75.8
C-C,CS[C]=O + [CH2]Br,78.8
C-H,CSC(=O)[CH]Br + hydrogen atom ([H]),91.3
C-H,[CH2]SC(=O)CBr + hydrogen atom ([H]),95.8

**CSc1ccc(Br)s1**

bond,radicals formed,enthalpy of homolysis (kcal/mol)
C-S,methyl radical ([CH3]) + [S]c1ccc(Br)s1,61.4
C-Br,CSc1cc[c]s1 + bromine atom ([Br]),82.7
C-S,C[S] + Brc1cc[c]s1,91.0
C-H,[CH2]Sc1ccc(Br)s1 + hydrogen atom ([H]),94.8
C-H,CSc1[c]cc(Br)s1 + hydrogen atom ([H]),115.9
C-H,CSc1c[c]c(Br)s1 + hydrogen atom ([H]),116.5

**CC(=O)OCSC(C)=O**

bond,radicals formed,enthalpy of homolysis (kcal/mol)
C-S,CC(=O)OC[S] + acetyl radical (C[C]=O),74.2
C-S,[CH2]OC(C)=O + CC(=O)[S],75.3
C-O,CC([O])=O + [CH2]SC(C)=O,81.2
C-C,CC(=O)OCS[C]=O + methyl radical ([CH3]),84.6
C-C,methyl radical ([CH3]) + CC(=O)SCO[C]=O,95.4
C-H,CC(=O)O[CH]SC(C)=O + hydrogen atom ([H]),97.6
C-H,[CH2]C(=O)OCSC(C)=O + hydrogen atom ([H]),98.5
C-H,[CH2]C(=O)SCOC(C)=O + hydrogen atom ([H]),98.5
C-O,acetyl radical (C[C]=O) + CC(=O)SC[O],99.2

**C=Cc1nsc(CC)n1**

bond,radicals formed,enthalpy of homolysis (kcal/mol)
C-C,[CH2]c1nc(C=C)ns1 + methyl radical ([CH3]),79.2
C-H,[CH2]Cc1nc(C=C)ns1 + hydrogen atom ([H]),102.3
C-C,C=Cc1n[c]sn1 + ethyl radical ([CH2]C),105.1
C-H,C=[C]c1nsc(CC)n1 + hydrogen atom ([H]),109.2
C-H,[CH]=Cc1nsc(CC)n1 + hydrogen atom ([H]),112.6
C-C,vinyl radical ([CH]=C) + CCc1n[c]ns1,119.4

**O=C(Cl)CCl**

bond,radicals formed,enthalpy of homolysis (kcal/mol)
C-Cl,[CH2]C(=O)Cl + chlorine atom ([Cl]),75.3
C-C,O=[C]Cl + [CH2]Cl,80.6
C-Cl,O=[C]CCl + chlorine atom ([Cl]),82.4
C-H,O=C(Cl)[CH]Cl + hydrogen atom ([H]),90.5